## Effects of one substituent (calculated, gas phase, 298.15 K, ±0.6 kcal/mol)

### Bond dissociation enthalpy

substituent	molecule	product	bond dissociation enthalpy (kcal/mol)
formyl	NC(C=O)C(=O)NCCc1ccccc1	N[C](C=O)C(=O)NCCc1ccccc1 + [H]	77.4
bromo	NC(Br)C(=O)NCCc1ccccc1	N[C](Br)C(=O)NCCc1ccccc1 + [H]	87.0
isopropyl	CC(C)C(N)C(=O)NCCc1ccccc1	CC(C)[C](N)C(=O)NCCc1ccccc1 + [H]	85.1
cyano	N#CC(N)C(=O)NCCc1ccccc1	N#C[C](N)C(=O)NCCc1ccccc1 + [H]	73.4
dimethylamino	CN(C)C(N)C(=O)NCCc1ccccc1	CN(C)[C](N)C(=O)NCCc1ccccc1 + [H]	83.5
nitro	NC(C(=O)NCCc1ccccc1)[N+](=O)[O-]	N[C](C(=O)NCCc1ccccc1)[N+](=O)[O-] + [H]	76.3
acetyl	CC(=O)C(N)C(=O)NCCc1ccccc1	CC(=O)[C](N)C(=O)NCCc1ccccc1 + [H]	74.9
aminomethyl	NCC(N)C(=O)NCCc1ccccc1	NC[C](N)C(=O)NCCc1ccccc1 + [H]	81.9
carbamoyl	NC(=O)C(N)C(=O)NCCc1ccccc1	N[C](C(N)=O)C(=O)NCCc1ccccc1 + [H]	79.9
methyl	CC(N)C(=O)NCCc1ccccc1	C[C](N)C(=O)NCCc1ccccc1 + [H]	83.7
acetamido	CC(=O)NC(N)C(=O)NCCc1ccccc1	CC(=O)N[C](N)C(=O)NCCc1ccccc1 + [H]	82.7
ethyl	CCC(N)C(=O)NCCc1ccccc1	CC[C](N)C(=O)NCCc1ccccc1 + [H]	82.2

substituent	molecule	product	bond dissociation enthalpy (kcal/mol)
cyano	N#Cc1cccnc1C=O	N#Cc1[c]ccnc1C=O + [H]	114.4
dimethylamino	CN(C)c1cccnc1C=O	CN(C)c1[c]ccnc1C=O + [H]	111.5
vinyl	C=Cc1cccnc1C=O	C=Cc1[c]ccnc1C=O + [H]	111.8
formyl	O=Cc1cccnc1C=O	O=Cc1[c]ccnc1C=O + [H]	114.8
trifluoromethyl	O=Cc1ncccc1C(F)(F)F	O=Cc1ncc[c]c1C(F)(F)F + [H]	113.7
carbamoyl	NC(=O)c1cccnc1C=O	NC(=O)c1[c]ccnc1C=O + [H]	114.9
H	2-formylpyridine (O=Cc1ccccn1)	O=Cc1c[c]ccn1 + [H]	112.3
hydroxymethyl	O=Cc1ncccc1CO	O=Cc1ncc[c]c1CO + [H]	112.7
methoxycarbonyl	COC(=O)c1cccnc1C=O	COC(=O)c1[c]ccnc1C=O + [H]	113.6
hydroxy	O=Cc1ncccc1O	O=Cc1ncc[c]c1O + [H]	114.7
bromo	O=Cc1ncccc1Br	O=Cc1ncc[c]c1Br + [H]	113.7
amino	Nc1cccnc1C=O	Nc1[c]ccnc1C=O + [H]	112.9

### Hydrolysis of the C(=O)-N bond with O

substituent	molecule	product	reaction enthalpy (kcal/mol)
formyl	CS(=O)(=O)CNC(=O)CC=O	CS(=O)(=O)CN + O=CCC(=O)O	7.1
trifluoromethyl	CS(=O)(=O)CNC(=O)CC(F)(F)F	CS(=O)(=O)CN + O=C(O)CC(F)(F)F	6.4
bromo	CS(=O)(=O)CNC(=O)CBr	CS(=O)(=O)CN + O=C(O)CBr	8.2
cyclopropyl	CS(=O)(=O)CNC(=O)CC1CC1	CS(=O)(=O)CN + O=C(O)CC1CC1	6.6
acetoxy	CC(=O)OCC(=O)NCS(C)(=O)=O	CC(=O)OCC(=O)O + CS(=O)(=O)CN	7.1
aminomethyl	CS(=O)(=O)CNC(=O)CCN	CS(=O)(=O)CN + NCCC(=O)O	7.4
amino	CS(=O)(=O)CNC(=O)CN	CS(=O)(=O)CN + NCC(=O)O	7.1
carboxy	CS(=O)(=O)CNC(=O)CC(=O)O	CS(=O)(=O)CN + O=C(O)CC(=O)O	7.1
chloro	CS(=O)(=O)CNC(=O)CCl	CS(=O)(=O)CN + O=C(O)CCl	8.3
acetyl	CC(=O)CC(=O)NCS(C)(=O)=O	CC(=O)CC(=O)O + CS(=O)(=O)CN	7.5
methoxy	COCC(=O)NCS(C)(=O)=O	COCC(=O)O + CS(=O)(=O)CN	8.7
mercapto	CS(=O)(=O)CNC(=O)CS	CS(=O)(=O)CN + O=C(O)CS	7.7